# Reaction enthalpies from bond strengths (computed, gas phase, 298.15 K, bond dissociation enthalpies in kcal/mol, ±0.4 kcal/mol)

CC(C)(C)c1nc(C=O)cs1 + [H][H] (hydrogen) -> O=Cc1cscn1 + CC(C)C (isobutane); broken C-C in CC(C)(C)c1nc(C=O)cs1 102.3, H-H in [H][H] (hydrogen) 104.1; formed C-H in O=Cc1cscn1 112.1, C-H in CC(C)C (isobutane) 96.8; ΔH 206.4 - 208.9 = -2.5 kcal/mol

CCP + N (ammonia) -> NCCP + [H][H] (hydrogen); broken C-H in CCP 99.5, N-H in N (ammonia) 107.2; formed C-N in NCCP 84.0, H-H in [H][H] (hydrogen) 104.1; ΔH 206.7 - 188.1 = 18.6 kcal/mol

C#CCC(C)CBr + [H][H] (hydrogen) -> C#CCC(C)C + Br (hydrogen bromide); broken C-Br in C#CCC(C)CBr 72.0, H-H in [H][H] (hydrogen) 104.1; formed C-H in C#CCC(C)C 101.9, Br-H in Br (hydrogen bromide) 87.2; ΔH 176.1 - 189.1 = -13.0 kcal/mol